## Conformers of OC[C@H]1CC[C@@H]2CCCCC[C@@H]21, computed (gas phase, atoms numbered as in the SMILES, hydrogens last, machine-learned potential, ±0.1 kcal/mol)

conformer: shape | ΔE (kcal/mol)
1: H13-O1-C2-C3 -61°; O1-C2-C3-C4 64° | 0.00
2: H13-O1-C2-C3 -178°; O1-C2-C3-C4 -58° | 0.30
3: H13-O1-C2-C3 65°; O1-C2-C3-C4 178° | 0.47
4: H13-O1-C2-C3 -62°; O1-C2-C3-C4 -174° | 1.60
5: H13-O1-C2-C3 -60°; O1-C2-C3-C4 64° | 2.03